Reaction thermochemistry, calculated (gas phase, 298.15 K, ±3 kJ/mol):

reaction: type, heat of reaction (kJ/mol), ΔG (kJ/mol)
- O=c1cc(-c2ccc(C(F)(F)F)cc2)cc[nH]1 + ClCl → O=c1cc(-c2ccc(C(F)(F)F)cc2)cc(Cl)[nH]1 + Cl: chlorination of the aromatic ring, -115.8, -113.2
- O=c1cc(-c2ccc(C(F)(F)F)cc2)cc[nH]1 + C → Cc1ccc(-c2cc[nH]c(=O)c2)cc1 + FC(F)F: exchange of groups with methane, 19.8, 8.8
- C=COCC(=C)c1ccc(C)cc1 + [H][H] → C=C(COCC)c1ccc(C)cc1: hydrogenation of the C=C bond, -115.2, -80.0
- C=COCC(=C)c1ccc(C)cc1 + C=CC=C → C=C(COC1CC=CCC1)c1ccc(C)cc1: Diels-Alder reaction with 1,3-butadiene, -160.7, -97.1
- CC1CCCC(C2CC2)N1 + ClCl → CC1CCCC(C2(Cl)CC2)N1 + Cl: chlorination of a saturated carbon, -115.1, -111.4
- CC1CCCC(C2CC2)N1 + [H][H] → CC1CCCC(C(C)C)N1: opening of the three-membered ring with hydrogen, -149.2, -115.9
- c1ccc(-c2cocc2C2CC2)cc1 + [H][H] → CCCc1cocc1-c1ccccc1: opening of the three-membered ring with hydrogen, -150.4, -117.4
- c1ccc(-c2cocc2C2CC2)cc1 + O[N+](=O)[O-] → O=[N+]([O-])c1cccc(-c2cocc2C2CC2)c1 + O: nitration of the aromatic ring with nitric acid, -130.3, -123.3
- Cc1ccc(C(O)CN(C)C)cc1 + C → CN(C)CCO + Cc1ccc(C)cc1: exchange of groups with methane, 27.2, 15.9
- Cc1ccc(C(O)CN(C)C)cc1 + ClCl → Cc1ccc(C(O)CN(C)C)c(Cl)c1 + Cl: chlorination of the aromatic ring, -126.5, -122.6
- CC#CC(C)(O)O + ClCl → CC(O)(O)C#CCCl + Cl: chlorination of a saturated carbon, -98.7, -95.4
- CC#CC(C)(O)O + C → C#CC(C)(O)O + CC: exchange of groups with methane, 31.7, 32.9
- FCOCC1CC1 + ClCl → FCOCC1CC1Cl + Cl: chlorination of a saturated carbon, -115.4, -112.7
- FCOCC1CC1 + ClCl → FCOCC1(Cl)CC1 + Cl: chlorination of a saturated carbon, -121.2, -116.2
- CC(=O)CC=CC(=O)CS + C#N → CC(O)(C#N)CC=CC(=O)CS: addition of hydrogen cyanide to the carbonyl group, -47.1, 3.9
- CC(=O)CC=CC(=O)CS + NO → CC(=O)CC=CC(CS)=NO + O: oxime formation, -50.8, -41.7
- C#Cc1cccc(C=CC)c1 + O[N+](=O)[O-] → C#Cc1ccc([N+](=O)[O-])c(C=CC)c1 + O: nitration of the aromatic ring with nitric acid, -110.4, -104.1
- C#Cc1cccc(C=CC)c1 + Br → C#Cc1cccc(CC(C)Br)c1: addition of hydrogen bromide to the C=C bond, -64.7, -17.1
- ON=Cc1ccnnn1 + O[N+](=O)[O-] → O=[N+]([O-])c1cnnnc1C=NO + O: nitration of the aromatic ring with nitric acid, -76.4, -71.0
- ON=Cc1ccnnn1 + ClCl → ON=Cc1cc(Cl)nnn1 + Cl: chlorination of the aromatic ring, -120.3, -118.3
- C#Cc1nnncc1C(=O)CC=C + O[N+](=O)[O-] → C#Cc1nnnc([N+](=O)[O-])c1C(=O)CC=C + O: nitration of the aromatic ring with nitric acid, -91.5, -85.5
- C#Cc1nnncc1C(=O)CC=C + O → C#Cc1nnncc1C(O)(O)CC=C: hydration of the carbonyl group, -35.1, 15.2
- COCC(=O)C=CCOC(C)=O + C → CC=CCOC(C)=O + COCC=O: exchange of groups with methane, 41.3, 29.8
- COCC(=O)C=CCOC(C)=O + C#N → COCC(O)(C#N)C=CCOC(C)=O: addition of hydrogen cyanide to the carbonyl group, -47.1, 3.1